## Geometry and vibrations, computed (gas phase, Å, at the energy minimum)

### Cc1ccc([C@H](Cl)CCF)cc1, C10H12ClF

Frequencies (harmonic, cm-1): 25, 38, 45, 83, 122, 170, 180, 214, 305, 329, 366, 408, 414, 496, 524, 552, 646, 702, 731, 791, 826, 849, 854, 882, 919, 966, 987, 1009, 1040, 1065, 1070, 1096, 1111, 1134, 1203, 1220, 1231, 1241, 1254, 1288, 1325, 1339, 1376, 1385, 1418, 1426, 1447, 1476, 1497, 1502, 1520, 1556, 1625, 1665, 3040, 3053, 3067, 3105, 3107, 3121, 3126, 3129, 3170, 3171, 3186, 3188
Zero-point energy: 516.8 kJ/mol
Entropy at 298.15 K (vibrations below 60 cm^-1 counted as 60): 463.3 J/(mol K)
Rotational constants (GHz): 1.141, 0.507, 0.405

24
Cc1ccc([C@H](Cl)CCF)cc1
C 0.35 1.46 -2.52
C 0.78 -1.05 0.22
H -1.87 0.92 2.19
F -0.93 1.90 -2.85
H 0.52 1.71 -1.47
C 0.97 -0.79 1.57
H -0.34 1.05 4.10
C -0.55 -0.81 -1.91
H 1.53 -1.62 -0.33
H -0.10 -0.67 4.36
Cl -0.42 -2.55 -2.34
C 0.22 0.18 3.77
C -1.32 0.10 0.29
H -1.56 -0.53 -2.19
H 1.46 -0.36 -2.50
C 0.45 -0.03 -2.75
H 1.87 -1.14 2.06
C 0.02 -0.07 2.30
C -0.37 -0.61 -0.44
H 1.06 2.00 -3.15
H 0.28 -0.25 -3.81
H -2.21 0.45 -0.21
C -1.12 0.36 1.64
H 1.27 0.35 3.99

### CSc1ncccc1Br, C6H6BrNS

Frequencies (harmonic, cm-1): 82, 117, 139, 181, 232, 236, 303, 407, 438, 468, 525, 652, 743, 744, 768, 798, 957, 982, 987, 990, 1036, 1077, 1140, 1180, 1253, 1270, 1359, 1423, 1464, 1464, 1481, 1586, 1614, 3062, 3160, 3167, 3182, 3205, 3221
Zero-point energy: 281.7 kJ/mol
Entropy at 298.15 K (vibrations below 60 cm^-1 counted as 60): 397.7 J/(mol K)
Rotational constants (GHz): 1.264, 0.867, 0.516

15
CSc1ncccc1Br
S -1.06 1.22 1.51
C -1.02 2.66 0.44
C -0.06 -1.26 0.95
H -1.55 2.46 -0.49
H -0.00 2.94 0.21
N 0.20 0.44 -0.70
Br -0.70 -1.77 2.65
C 0.83 -0.46 -1.47
H 1.57 -2.46 -1.74
C -0.24 0.05 0.49
C 0.59 -2.18 0.16
H 0.74 -3.19 0.51
C 1.05 -1.77 -1.09
H 1.17 -0.10 -2.43
H -1.52 3.44 1.00

### NC(=O)C1CCN(C=O)CC1, C7H12N2O2

Frequencies (harmonic, cm-1): 22, 34, 123, 148, 167, 201, 271, 283, 306, 343, 379, 471, 482, 540, 583, 642, 668, 758, 820, 828, 848, 939, 961, 1002, 1023, 1026, 1051, 1086, 1125, 1136, 1186, 1207, 1242, 1274, 1299, 1317, 1329, 1370, 1378, 1381, 1409, 1428, 1437, 1481, 1486, 1497, 1498, 1507, 1627, 1748, 1767, 2980, 3000, 3007, 3012, 3047, 3052, 3096, 3100, 3110, 3135, 3609, 3752
Zero-point energy: 514.6 kJ/mol
Entropy at 298.15 K (vibrations below 60 cm^-1 counted as 60): 429.0 J/(mol K)
Rotational constants (GHz): 2.715, 0.575, 0.548

23
NC(=O)C1CCN(C=O)CC1
H 0.43 -0.13 1.66
N -1.61 -0.43 -0.83
H -0.94 -2.37 -1.07
C -2.39 -0.50 -1.93
H 0.32 1.50 -0.91
C 0.64 -1.15 -0.22
C -0.82 -1.54 -0.36
H -2.33 -1.49 -2.42
H 1.21 -1.98 0.21
H -1.21 -1.88 0.61
H -1.96 0.62 0.94
C -1.53 0.80 -0.06
H 3.64 1.23 2.01
H -2.13 1.54 -0.57
H 1.07 -0.93 -1.20
C 0.78 0.10 0.65
H -0.01 2.12 0.71
O -3.08 0.40 -2.37
H 2.13 0.82 2.75
C 2.23 0.54 0.70
C -0.07 1.23 0.07
O 2.92 0.63 -0.30
N 2.71 0.86 1.93